Calculated vibrations of NCOC[C@H](C(=O)O)C1(C(=O)F)CCCC1, C10H16FNO4 (gas phase, harmonic)

Harmonic vibrations (cm^-1): 41, 49, 54, 76, 83, 93, 108, 140, 153, 183, 202, 240, 258, 296, 308, 327, 381, 384, 409, 451, 518, 580, 625, 629, 721, 742, 749, 780, 785, 794, 809, 848, 857, 911, 939, 945, 971, 990, 1011, 1053, 1063, 1076, 1082, 1102, 1141, 1146, 1172, 1199, 1215, 1235, 1237, 1258, 1272, 1278, 1298, 1312, 1323, 1349, 1356, 1368, 1380, 1394, 1398, 1450, 1460, 1492, 1498, 1506, 1526, 1528, 1537, 1679, 1829, 1870, 3031, 3032, 3033, 3038, 3054, 3063, 3074, 3082, 3090, 3105, 3110, 3125, 3155, 3536, 3544, 3629
Zero-point energy: 167.6 kcal/mol
Entropy at 298.15 K (vibrations below 60 cm^-1 counted as 60): 542.9 J/(mol K)
Rotational constants (GHz): 0.901, 0.323, 0.295